# Acidities, calculated (isolated molecules, 298.15 K, ±0.5 kcal/mol)

## CC1COC(=O)C1

{"ion_formed": "CC1[CH-]C(=O)OC1", "atom": "C", "deprotonation_enthalpy_kcal_per_mol": 368.2}

## CCC1C(=O)OCC1CCO

{"ion_formed": "CC[C-]1C(=O)OCC1CCO", "atom": "C", "deprotonation_enthalpy_kcal_per_mol": 360.3}
{"ion_formed": "CCC1C(=O)OCC1CC[O-]", "atom": "O", "deprotonation_enthalpy_kcal_per_mol": 362.7}

## CCC1C(=O)OCC1N(C)C

{"ion_formed": "CC[C-]1C(=O)OCC1N(C)C", "atom": "C", "deprotonation_enthalpy_kcal_per_mol": 361.4}